Enthalpies of isomers (computed, isolated molecules, 298.15 K):

C10H16F2 (±0.9 kJ/mol)

isomer: ΔH relative to the lowest isomer listed (kJ/mol)
CC(C)[C@H]1C=CCC[C@@H]1C(F)F: 0.0
CC(C)[C@H]1C=CCC[C@H]1C(F)F: 7.3

C8H12 (±1.5 kJ/mol)

C#CCC1CCCC1 (propargylcyclopentane): 0.0
C#CCCCC1CC1: 86.4
CC1=C[C@H]1C1CCC1: 143.6
C[C@H]1C=C1C1CCC1: 144.7

C15H19F3O2S (±1.3 kJ/mol)

CO[C@H]1CC[C@@H]1[C@@H](S)COCc1cccc(C(F)(F)F)c1: 0.0
CO[C@H]1CC[C@@H]1[C@H](S)COCc1cccc(C(F)(F)F)c1: 4.6
CO[C@H]1CC[C@H]1[C@H](S)COCc1cccc(C(F)(F)F)c1: 12.6
CO[C@H]1CC[C@H]1[C@@H](S)COCc1cccc(C(F)(F)F)c1: 12.8

C11H13N7O3 (±4 kJ/mol)

COc1nncc(/N=C(/C)n2ncnc2O[C@H](C)C=O)n1: 0.0
CNCc1cnc([C@H](Oc2ccnnn2)C(=O)OC)nn1: 123.6
O=CC[C@H](CNCc1cnnnc1)/C(=N/O)c1conn1: 327.7

C12H16N2O (±1 kJ/mol)

C=C[C@H](N/C=C\c1ccc(N)cc1)OC: 0.0
C=C[C@H](N/C=C/c1ccc(N)cc1)OC: 4.9

C7H9N3 (±0.8 kJ/mol)

N/N=C/c1ccc(N)cc1: 0.0
N/N=C\c1ccc(N)cc1: 9.7